Torsional profiles (calculated, isolated molecules, the rest relaxed at each angle, atoms numbered as in the SMILES, hydrogens last, machine-learned potential, ±0.4 kJ/mol):

CC#C[C@@H]1CC[C@@H](C(N)=O)C1=O

| C6-C7-C8-N9 angle (degrees) | torsional energy (kJ/mol) |
| --- | --- |
| -165 | 3.0 |
| -150 | 7.5 |
| -135 | 11.5 |
| -120 | 14.4 |
| -105 | 16.5 |
| -90 | 18.7 |
| -75 | 21.9 |
| -60 | 25.8 |
| -45 | 30.2 |
| -30 | 34.1 |
| -15 | 35.6 |
| 0 | 34.2 |
| 15 | 31.7 |
| 30 | 29.6 |
| 45 | 29.0 |
| 60 | 26.6 |
| 75 | 23.1 |
| 90 | 19.0 |
| 105 | 14.9 |
| 120 | 10.5 |
| 135 | 6.2 |
| 150 | 2.8 |
| 165 | 0.4 |
| 180 | 0.0 |

C#CCC(=O)C1CC1

| C2-C3-C4-O5 angle (degrees) | torsional energy (kJ/mol) |
| --- | --- |
| -165 | 1.9 |
| -150 | 0.7 |
| -135 | 0.0 |
| -120 | 0.5 |
| -105 | 2.4 |
| -90 | 5.6 |
| -75 | 8.8 |
| -60 | 10.5 |
| -45 | 9.8 |
| -30 | 7.3 |
| -15 | 4.9 |
| 0 | 3.9 |
| 15 | 4.9 |
| 30 | 7.3 |
| 45 | 9.8 |
| 60 | 10.5 |
| 75 | 8.8 |
| 90 | 5.6 |
| 105 | 2.4 |
| 120 | 0.5 |
| 135 | 0.0 |
| 150 | 0.7 |
| 165 | 1.9 |
| 180 | 2.5 |

O=[N+]([O-])/C=C/c1ccco1

| C4-C5-C6-C7 angle (degrees) | torsional energy (kJ/mol) |
| --- | --- |
| -165 | 1.6 |
| -150 | 6.2 |
| -135 | 13.6 |
| -120 | 23.2 |
| -105 | 32.1 |
| -90 | 33.1 |
| -75 | 27.8 |
| -60 | 21.0 |
| -45 | 15.0 |
| -30 | 10.5 |
| -15 | 8.0 |
| 0 | 7.2 |
| 15 | 8.0 |
| 30 | 10.5 |
| 45 | 15.0 |
| 60 | 21.0 |
| 75 | 27.8 |
| 90 | 33.1 |
| 105 | 32.1 |
| 120 | 23.2 |
| 135 | 13.6 |
| 150 | 6.2 |
| 165 | 1.6 |
| 180 | 0.0 |